## Calculated vibrations (gas phase, harmonic)

### CP(C)[C@H]1CCC[C@H]([Si](C)(C)C)[C@H]1/N=C\O[C@H]1CC[C@H](Br)N1, C16H32BrN2OPSi

Vibrational wavenumbers, cm⁻¹: 18, 19, 36, 41, 45, 58, 60, 77, 88, 124, 127, 127, 154, 168, 171, 176, 186, 199, 207, 208, 214, 218, 234, 242, 248, 263, 271, 282, 308, 318, 352, 363, 398, 422, 436, 467, 512, 514, 552, 573, 605, 629, 657, 675, 680, 695, 698, 701, 722, 730, 749, 763, 788, 828, 831, 855, 858, 859, 866, 877, 881, 887, 899, 918, 932, 937, 957, 958, 968, 972, 990, 1001, 1036, 1051, 1059, 1077, 1084, 1106, 1116, 1134, 1143, 1155, 1194, 1213, 1230, 1234, 1242, 1252, 1281, 1283, 1289, 1290, 1290, 1307, 1313, 1321, 1324, 1332, 1347, 1361, 1369, 1370, 1379, 1389, 1391, 1401, 1428, 1455, 1461, 1461, 1464, 1468, 1469, 1470, 1472, 1476, 1478, 1483, 1485, 1488, 1493, 1494, 1507, 1725, 2986, 2989, 2994, 3010, 3012, 3018, 3018, 3019, 3023, 3024, 3026, 3060, 3066, 3071, 3076, 3086, 3088, 3096, 3101, 3103, 3103, 3105, 3108, 3111, 3111, 3126, 3131, 3150, 3151, 3156, 3158, 3630
Zero-point energy: 291.5 kcal/mol
Entropy at 298.15 K (vibrations below 60 cm^-1 counted as 60): 750.6 J/(mol K)
Rotational constants (GHz): 0.310, 0.093, 0.081

### CP(C)[C@H]1CCC[C@H]([Si](C)(C)C)[C@@H]1/N=C\O[C@H]1CC[C@H](Br)N1, C16H32BrN2OPSi

Vibrational wavenumbers, cm⁻¹: 14, 22, 26, 43, 45, 53, 58, 73, 95, 120, 144, 152, 162, 171, 175, 183, 192, 196, 207, 218, 224, 232, 237, 240, 257, 265, 279, 284, 307, 316, 342, 359, 405, 424, 428, 513, 523, 533, 546, 602, 606, 609, 662, 677, 679, 690, 696, 698, 723, 758, 766, 772, 790, 813, 830, 842, 853, 860, 864, 865, 877, 885, 890, 914, 934, 947, 954, 962, 969, 979, 998, 1029, 1037, 1062, 1069, 1085, 1087, 1100, 1120, 1124, 1151, 1167, 1195, 1199, 1234, 1239, 1244, 1249, 1278, 1280, 1288, 1290, 1291, 1309, 1314, 1320, 1329, 1333, 1340, 1360, 1372, 1376, 1391, 1393, 1395, 1404, 1425, 1457, 1462, 1464, 1465, 1469, 1470, 1471, 1473, 1476, 1482, 1485, 1489, 1492, 1494, 1502, 1506, 1715, 2975, 3000, 3004, 3006, 3018, 3020, 3021, 3021, 3023, 3024, 3053, 3055, 3070, 3077, 3077, 3088, 3099, 3100, 3102, 3103, 3104, 3105, 3107, 3119, 3123, 3130, 3131, 3142, 3153, 3160, 3162, 3610
Zero-point energy: 292.0 kcal/mol
Entropy at 298.15 K (vibrations below 60 cm^-1 counted as 60): 745.1 J/(mol K)
Rotational constants (GHz): 0.321, 0.087, 0.076

### CCCC[C@H](C)NC(C)=O, C8H17NO

Vibrational wavenumbers, cm⁻¹: 39, 51, 54, 66, 95, 126, 157, 192, 241, 245, 279, 308, 373, 424, 457, 487, 501, 613, 637, 736, 796, 878, 912, 919, 934, 982, 1015, 1047, 1052, 1058, 1091, 1100, 1157, 1191, 1202, 1248, 1275, 1280, 1321, 1337, 1346, 1376, 1397, 1407, 1414, 1417, 1420, 1477, 1482, 1492, 1496, 1502, 1504, 1504, 1507, 1517, 1554, 1746, 3002, 3019, 3031, 3031, 3035, 3046, 3052, 3054, 3079, 3085, 3109, 3110, 3115, 3130, 3131, 3158, 3638
Zero-point energy: 153.3 kcal/mol
Entropy at 298.15 K (vibrations below 60 cm^-1 counted as 60): 476.3 J/(mol K)
Rotational constants (GHz): 1.506, 0.754, 0.563

### Nc1cncnc1C(=O)[C@H]1CCNC[C@@H]1CCO, C12H18N4O2

Vibrational wavenumbers, cm⁻¹: 4, 33, 38, 80, 93, 110, 143, 158, 189, 218, 232, 243, 251, 273, 323, 351, 367, 400, 409, 434, 446, 459, 492, 539, 550, 569, 601, 618, 674, 715, 781, 789, 804, 834, 868, 879, 906, 914, 931, 949, 966, 970, 1004, 1041, 1054, 1069, 1098, 1109, 1116, 1134, 1148, 1151, 1182, 1193, 1194, 1213, 1249, 1264, 1279, 1288, 1318, 1326, 1336, 1353, 1365, 1370, 1372, 1382, 1399, 1419, 1430, 1432, 1457, 1480, 1482, 1483, 1490, 1501, 1511, 1530, 1572, 1605, 1640, 1710, 2908, 2934, 3010, 3023, 3040, 3052, 3058, 3080, 3085, 3090, 3101, 3102, 3144, 3204, 3541, 3563, 3719, 3829
Zero-point energy: 191.3 kcal/mol
Entropy at 298.15 K (vibrations below 60 cm^-1 counted as 60): 549.6 J/(mol K)
Rotational constants (GHz): 0.675, 0.257, 0.212